Reaction enthalpies from bond strengths, computed (isolated molecules, 298.15 K, bond dissociation enthalpies in kcal/mol, ±0.5 kcal/mol):

COC(=O)CS(C)(=O)=O + CCl (chloromethane) -> COC(C)=O (methyl acetate) + CS(=O)(=O)CCl: ΔH 0.8 kcal/mol
  broken: C-C in COC(=O)CS(C)(=O)=O 94.1, C-Cl in CCl (chloromethane) 83.6
  formed: C-C in COC(C)=O (methyl acetate) 94.5, C-Cl in CS(=O)(=O)CCl 82.4